Bonds broken and formed (calculated, isolated molecules, 298.15 K, bond dissociation enthalpies in kJ/mol, ±2 kJ/mol):

Nc1nc([N+](=O)[O-])co1 + N (ammonia) -> NN (hydrazine) + O=[N+]([O-])c1cocn1; broken N-C in Nc1nc([N+](=O)[O-])co1 494.2, N-H in N (ammonia) 448.6; formed N-N in NN (hydrazine) 273.5, C-H in O=[N+]([O-])c1cocn1 504.3; ΔH 942.8 - 777.8 = 165.0 kJ/mol